Bonds broken and formed, calculated (gas phase, 298.15 K, bond dissociation enthalpies in kJ/mol, from a machine-learned potential, ±2 kJ/mol):

O=[N+]([O-])c1cccc(OCCO)c1 + Br → O=[N+]([O-])c1cc(Br)cc(OCCO)c1 + [H][H]; broken C-H in O=[N+]([O-])c1cccc(OCCO)c1 474.9, Br-H in Br 364.7; formed C-Br in O=[N+]([O-])c1cc(Br)cc(OCCO)c1 340.1, H-H in [H][H] 435.4; ΔH 839.6 - 775.5 = 64.1 kJ/mol